Conformers (calculated, gas phase, atoms numbered as in the SMILES, hydrogens last, from a machine-learned potential, ±0.004 eV):

**C(=N/CC1CC1)/C1CCC1**

conformer: shape | energy above the lowest (eV)
1: C1-N2-C3-C4 -179°; N2-C3-C4-C5 36°; N2-C1-C7-C8 178° | 0.000
2: C1-N2-C3-C4 -120°; N2-C3-C4-C5 157°; N2-C1-C7-C8 178° | 0.007
3: C1-N2-C3-C4 -117°; N2-C3-C4-C5 -37°; N2-C1-C7-C8 177° | 0.012
4: C1-N2-C3-C4 -107°; N2-C3-C4-C5 -150°; N2-C1-C7-C8 173° | 0.015
5: C1-N2-C3-C4 -102°; N2-C3-C4-C5 -149°; N2-C1-C7-C8 -91° | 0.021

**CO[C@]1(SCC#N)C[C@@H]1F**

1: C1-O2-C3-S4 74°; O2-C3-S4-C5 63°; C3-S4-C5-C6 74° | 0.000
2: C1-O2-C3-S4 70°; O2-C3-S4-C5 55°; C3-S4-C5-C6 -81° | 0.031
3: C1-O2-C3-S4 74°; O2-C3-S4-C5 63°; C3-S4-C5-C6 180° | 0.058
4: C1-O2-C3-S4 -75°; O2-C3-S4-C5 81°; C3-S4-C5-C6 55° | 0.097
5: C1-O2-C3-S4 73°; O2-C3-S4-C5 -116°; C3-S4-C5-C6 61° | 0.126

**C#CCNS(=O)(=O)CC(N)=O**

1: C2-C3-N4-S5 77°; C3-N4-S5-O6 166°; N4-S5-C8-C9 -64°; S5-C8-C9-N10 -123°; C8-C9-N10-H18 14°; hydrogen bond N4-H···O11 2.18 Å | 0.000
2: C2-C3-N4-S5 -165°; C3-N4-S5-O6 49°; N4-S5-C8-C9 -58°; S5-C8-C9-N10 -101°; C8-C9-N10-H18 170° | 0.051
3: C2-C3-N4-S5 157°; C3-N4-S5-O6 -172°; N4-S5-C8-C9 -58°; S5-C8-C9-N10 -67°; C8-C9-N10-H18 174°; hydrogen bond N10-H···O7 2.23 Å | 0.061
4: C2-C3-N4-S5 -176°; C3-N4-S5-O6 155°; N4-S5-C8-C9 -56°; S5-C8-C9-N10 -52°; C8-C9-N10-H18 175°; hydrogen bond N10-H···O6 2.10 Å | 0.067

**CC(C)/C=C(/O)Cc1ccc(C#N)cc1**

1: C1-C2-C4-C5 -129°; C4-C5-O6-H24 4°; C4-C5-C7-C8 -97°; C5-C7-C8-C9 -75° | 0.000
2: C1-C2-C4-C5 -132°; C4-C5-O6-H24 2°; C4-C5-C7-C8 -87°; C5-C7-C8-C9 119° | 0.006
3: C1-C2-C4-C5 -112°; C4-C5-O6-H24 3°; C4-C5-C7-C8 -110°; C5-C7-C8-C9 65° | 0.010
4: C1-C2-C4-C5 -120°; C4-C5-O6-H24 158°; C4-C5-C7-C8 -120°; C5-C7-C8-C9 54° | 0.067
5: C1-C2-C4-C5 -114°; C4-C5-O6-H24 156°; C4-C5-C7-C8 -124°; C5-C7-C8-C9 65° | 0.067

**CC(C)/C=C(\O)Cc1ccc(C#N)cc1**

1: C1-C2-C4-C5 -117°; C4-C5-O6-H24 -1°; C4-C5-C7-C8 -2°; C5-C7-C8-C9 -86° | 0.000
2: C1-C2-C4-C5 -123°; C4-C5-O6-H24 -2°; C4-C5-C7-C8 113°; C5-C7-C8-C9 93° | 0.006
3: C1-C2-C4-C5 -91°; C4-C5-O6-H24 2°; C4-C5-C7-C8 -111°; C5-C7-C8-C9 95° | 0.009
4: C1-C2-C4-C5 118°; C4-C5-O6-H24 162°; C4-C5-C7-C8 -123°; C5-C7-C8-C9 -121° | 0.033
5: C1-C2-C4-C5 133°; C4-C5-O6-H24 -163°; C4-C5-C7-C8 125°; C5-C7-C8-C9 -52° | 0.034

**C/C(=C/c1ccc(N)cc1)CCO**

1: C2-C3-C4-C5 -131°; C6-C7-N8-H20 27°; C1-C2-C11-C12 -74°; C2-C11-C12-O13 -64°; C11-C12-O13-H28 42° | 0.000
2: C2-C3-C4-C5 137°; C6-C7-N8-H20 -27°; C1-C2-C11-C12 -64°; C2-C11-C12-O13 -63°; C11-C12-O13-H28 178° | 0.014
3: C2-C3-C4-C5 -123°; C6-C7-N8-H20 156°; C1-C2-C11-C12 -69°; C2-C11-C12-O13 -56°; C11-C12-O13-H28 -34° | 0.039
4: C2-C3-C4-C5 -130°; C6-C7-N8-H20 -27°; C1-C2-C11-C12 -111°; C2-C11-C12-O13 54°; C11-C12-O13-H28 -67° | 0.042
5: C2-C3-C4-C5 85°; C6-C7-N8-H20 -156°; C1-C2-C11-C12 -84°; C2-C11-C12-O13 176°; C11-C12-O13-H28 62° | 0.067